Calculated bonds broken and formed (gas phase, 298.15 K, bond dissociation enthalpies in kcal/mol, ±0.6 kcal/mol):

O=C(O)CC=CO + chloromethane, CCl -> CC=CO + O=C(O)CCl: ΔH 6.0 kcal/mol
  broken: C-C in O=C(O)CC=CO 100.4, C-Cl in chloromethane, CCl 83.6
  formed: C-C in CC=CO 102.1, C-Cl in O=C(O)CCl 75.9

O=Cc1ccc(C(F)(F)F)cc1 + ammonia, N -> NC(F)(F)F + benzaldehyde, O=Cc1ccccc1: ΔH -0.4 kcal/mol
  broken: C-C in O=Cc1ccc(C(F)(F)F)cc1 109.5, N-H in ammonia, N 107.2
  formed: C-N in NC(F)(F)F 104.3, C-H in benzaldehyde, O=Cc1ccccc1 112.8

N#Cc1ccc(-n2cccc2)cc1 + hydrogen fluoride, F -> N#Cc1ccc(F)cc1 + pyrrole, c1cc[nH]c1: ΔH 9.9 kcal/mol
  broken: C-N in N#Cc1ccc(-n2cccc2)cc1 95.2, F-H in hydrogen fluoride, F 136.3
  formed: C-F in N#Cc1ccc(F)cc1 126.5, N-H in pyrrole, c1cc[nH]c1 95.1